Enthalpies of isomers of C5H7BrO4S (computed, gas phase, 298.15 K, ±0.009 eV)

| isomer | relative enthalpy (eV) |
| --- | --- |
| CS(=O)(=O)COC(=O)/C=C/Br | 0.000 |
| CS(=O)(=O)COC(=O)/C=C\Br | 0.108 |